Molecules relaxed and distorted: calculated positions (bohr); atoms in the order of the SMILES, hydrogens last

# CS(=O)(=O)/C=C\c1cccc(N)c1

Relaxed:
C1: at (0.062, -0.601, -4.747)
S2: at (-2.391, -2.669, -3.833)
O3: at (-2.815, -4.398, -5.877)
O4: at (-4.454, -1.173, -2.903)
C5: at (-1.078, -4.517, -1.386)
C6: at (0.187, -3.760, 0.671)
C7: at (0.725, -1.193, 1.593)
C8: at (3.127, -0.694, 2.574)
C9: at (3.697, 1.722, 3.425)
C10: at (1.895, 3.627, 3.361)
C11: at (-0.530, 3.128, 2.441)
N12: at (-2.402, 4.971, 2.507)
C13: at (-1.097, 0.708, 1.557)
H14: at (1.652, -1.717, -5.408)
H15: at (0.582, 0.602, -3.166)
H16: at (-0.725, 0.519, -6.284)
H17: at (-1.301, -6.504, -1.805)
H18: at (0.990, -5.267, 1.808)
H19: at (4.532, -2.176, 2.640)
H20: at (5.562, 2.128, 4.159)
H21: at (2.346, 5.495, 4.055)
H22: at (-3.832, 4.700, 1.284)
H23: at (-1.767, 6.763, 2.483)
H24: at (-2.971, 0.305, 0.848)

0.0102 hartree higher:
C1: at (-0.097, -0.489, -4.680)
S2: at (-2.391, -2.669, -3.833)
O3: at (-2.815, -4.398, -5.877)
O4: at (-4.454, -1.173, -2.903)
C5: at (-1.078, -4.517, -1.386)
C6: at (0.187, -3.760, 0.671)
C7: at (0.725, -1.193, 1.593)
C8: at (3.127, -0.694, 2.574)
C9: at (3.697, 1.722, 3.425)
C10: at (1.895, 3.627, 3.361)
C11: at (-0.530, 3.128, 2.441)
N12: at (-2.402, 4.971, 2.507)
C13: at (-1.097, 0.708, 1.557)
H14: at (1.652, -1.717, -5.408)
H15: at (0.582, 0.602, -3.166)
H16: at (-0.725, 0.519, -6.284)
H17: at (-1.301, -6.504, -1.805)
H18: at (0.990, -5.267, 1.808)
H19: at (4.532, -2.176, 2.640)
H20: at (5.562, 2.128, 4.159)
H21: at (2.346, 5.495, 4.055)
H22: at (-3.832, 4.700, 1.284)
H23: at (-1.767, 6.763, 2.483)
H24: at (-2.971, 0.305, 0.848)

# FC(F)C[C@H](F)c1ccccc1

Relaxed:
F1: at (2.894, 4.981, 5.521)
C2: at (0.971, 3.318, 5.159)
F3: at (-1.222, 4.662, 5.297)
C4: at (1.207, 2.128, 2.589)
C5: at (-0.884, 0.239, 2.071)
F6: at (-0.696, -1.669, 3.878)
C7: at (-0.697, -0.867, -0.537)
C8: at (-1.568, 0.536, -2.589)
C9: at (-1.325, -0.396, -5.032)
C10: at (-0.219, -2.745, -5.436)
C11: at (0.637, -4.154, -3.391)
C12: at (0.404, -3.218, -0.944)
H13: at (0.979, 1.974, 6.714)
H14: at (3.028, 1.175, 2.453)
H15: at (1.152, 3.628, 1.179)
H16: at (-2.727, 1.121, 2.340)
H17: at (-2.447, 2.358, -2.275)
H18: at (-2.007, 0.705, -6.611)
H19: at (-0.032, -3.475, -7.334)
H20: at (1.488, -5.985, -3.698)
H21: at (1.057, -4.314, 0.648)

0.1049 hartree higher:
F1: at (2.894, 4.981, 5.521)
C2: at (0.971, 3.318, 5.159)
F3: at (-1.222, 4.662, 5.297)
C4: at (1.207, 2.128, 2.589)
C5: at (-0.884, 0.239, 2.071)
F6: at (-0.696, -1.669, 3.878)
C7: at (-0.697, -0.867, -0.537)
C8: at (-1.306, -0.011, -2.683)
C9: at (-1.325, -0.396, -5.032)
C10: at (-0.219, -2.745, -5.436)
C11: at (0.637, -4.154, -3.391)
C12: at (0.404, -3.218, -0.944)
H13: at (0.979, 1.974, 6.714)
H14: at (3.028, 1.175, 2.453)
H15: at (1.152, 3.628, 1.179)
H16: at (-2.727, 1.121, 2.340)
H17: at (-2.447, 2.358, -2.275)
H18: at (-2.007, 0.705, -6.611)
H19: at (-0.032, -3.475, -7.334)
H20: at (1.488, -5.985, -3.698)
H21: at (1.057, -4.314, 0.648)